## Bond lengths and angles (calculated, gas phase, atoms numbered as in the SMILES, hydrogens last)

### O=C1OC[C@H](S)[C@H]1c1ccccc1

bond	length (Å)
O1=C2	1.193
C2-O3	1.360
O3-C4	1.435
C4-C5	1.523
C5-S6	1.804
C5-C7	1.528
C7-C8	1.498
C8:C9	1.393
C9:C10	1.392
C10:C11	1.389
C11:C12	1.392
C12:C13	1.389
C7-C2	1.526
C13:C8	1.395

angle	value (degrees)
O1-C2-O3	122.3
O1-C2-C7	128.6
O3-C2-C7	109.0
C2-O3-C4	110.4
O3-C4-C5	104.8
C4-C5-S6	110.7
C4-C5-C7	101.4
S6-C5-C7	116.1
C5-C7-C8	115.2
C5-C7-C2	101.5
C8-C7-C2	115.5
C7-C8-C9	119.9
C7-C8-C13	120.9
C9-C8-C13	119.1

### O=C1OC[C@H](S)[C@@H]1c1ccccc1

bond	length (Å)
O1=C2	1.193
C2-O3	1.360
O3-C4	1.437
C4-C5	1.522
C5-S6	1.798
C5-C7	1.540
C7-C8	1.509
C8:C9	1.395
C9:C10	1.389
C10:C11	1.391
C11:C12	1.390
C12:C13	1.391
C7-C2	1.525
C13:C8	1.395

angle	value (degrees)
O1-C2-O3	122.3
O1-C2-C7	128.0
O3-C2-C7	109.7
C2-O3-C4	110.3
O3-C4-C5	104.7
C4-C5-S6	114.6
C4-C5-C7	101.7
S6-C5-C7	119.2
C5-C7-C8	114.4
C5-C7-C2	100.8
C8-C7-C2	111.0
C7-C8-C9	119.0
C7-C8-C13	122.1
C9-C8-C13	118.9

### CC(=O)C/C=C(/O)CC(N)=O

bond	length (Å)
C1-C2	1.502
C2=O3	1.217
C2-C4	1.516
C4-C5	1.509
C5=C6	1.339
C6-O7	1.356
C6-C8	1.503
C8-C9	1.515
C9-N10	1.347
C9=O11	1.225

angle	value (degrees)
C1-C2-O3	121.9
C1-C2-C4	116.8
O3-C2-C4	121.3
C2-C4-C5	108.6
C4-C5-C6	123.6
C5-C6-O7	120.3
C5-C6-C8	124.7
O7-C6-C8	114.9
C6-C8-C9	108.5
C8-C9-N10	116.1
C8-C9-O11	120.2
N10-C9-O11	123.7

### CC[C@](C)(N)O

bond	length (Å)
C1-C2	1.522
C2-C3	1.524
C3-C4	1.519
C3-N5	1.446
C3-O6	1.436

angle	value (degrees)
C1-C2-C3	114.0
C2-C3-C4	110.9
C2-C3-N5	109.9
C2-C3-O6	105.1
C4-C3-N5	108.6
C4-C3-O6	109.5
N5-C3-O6	112.9

### CC(=O)O[C@H]1CCN(C(=O)O)C1

bond	length (Å)
C1-C2	1.498
C2=O3	1.204
C2-O4	1.350
O4-C5	1.440
C5-C6	1.519
C6-C7	1.525
C7-N8	1.458
N8-C9	1.343
C9=O10	1.213
C9-O11	1.358
N8-C12	1.459
C12-C5	1.522

angle	value (degrees)
C1-C2-O3	125.8
C1-C2-O4	110.9
O3-C2-O4	123.3
C2-O4-C5	115.4
O4-C5-C6	106.3
O4-C5-C12	110.4
C6-C5-C12	103.8
C5-C6-C7	103.5
C6-C7-N8	102.2
C7-N8-C9	121.0
C7-N8-C12	113.5
C9-N8-C12	125.5
N8-C9-O10	125.5
N8-C9-O11	111.5

### C[Si](C)(C)c1ccc(-c2ccc(F)cc2)[nH]1

bond	length (Å)
C1-Si2	1.863
Si2-C3	1.869
Si2-C4	1.869
Si2-C5	1.857
C5:C6	1.386
C6:C7	1.415
C7:C8	1.381
C8-C9	1.460
C9:C10	1.398
C10:C11	1.390
C11:C12	1.382
C12-F13	1.344
C12:C14	1.384
C14:C15	1.388
C8:N16	1.370
N16:C5	1.381
C15:C9	1.399

angle	value (degrees)
C1-Si2-C3	110.8
C1-Si2-C4	110.5
C1-Si2-C5	107.2
C3-Si2-C4	109.0
C3-Si2-C5	109.6
C4-Si2-C5	109.8
Si2-C5-C6	129.5
Si2-C5-N16	124.8
C6-C5-N16	105.7
C5-C6-C7	108.7
C6-C7-C8	107.3
C7-C8-C9	130.7
C7-C8-N16	107.1
C9-C8-N16	122.2